Bond strengths (calculated, isolated molecules, 298.15 K, some bonds left out, ±0.02 eV)

**O=[N+]([O-])OCc1ccccc1**

bond: radicals formed | bond dissociation enthalpy (eV)
C-H: O=[N+]([O-])OCc1[c]cccc1 + hydrogen atom, [H] | 4.908
C-H: O=[N+]([O-])OCc1cc[c]cc1 + hydrogen atom, [H] | 4.900
C-H: O=[N+]([O-])OCc1c[c]ccc1 + hydrogen atom, [H] | 4.898
C-C: [CH2]O[N+](=O)[O-] + phenyl radical, [c]1ccccc1 | 4.443
C-H: O=[N+]([O-])O[CH]c1ccccc1 + hydrogen atom, [H] | 3.814
C-O: [O][N+](=O)[O-] + benzyl radical, [CH2]c1ccccc1 | 3.043
N-O: O=[N+][O-] + [O]Cc1ccccc1 | 1.797

**O=[N+]([O-])OCc1ccco1**

C-H: O=[N+]([O-])OCc1[c]cco1 + hydrogen atom, [H] | 5.229
C-H: O=[N+]([O-])OCc1c[c]co1 + hydrogen atom, [H] | 5.216
C-H: O=[N+]([O-])OCc1cc[c]o1 + hydrogen atom, [H] | 5.205
C-C: [CH2]O[N+](=O)[O-] + [c]1ccco1 | 4.803
C-O: [O][N+](=O)[O-] + [CH2]c1ccco1 | 2.862
N-O: O=[N+][O-] + [O]Cc1ccco1 | 1.816

**C#CCCO[SiH2]c1ccc(C(F)(F)F)cc1**

C-H: [C]#CCCO[SiH2]c1ccc(C(F)(F)F)cc1 + hydrogen atom, [H] | 5.783
C-C: [C]#C + [CH2]CO[SiH2]c1ccc(C(F)(F)F)cc1 | 5.472
C-F: C#CCCO[SiH2]c1ccc([C](F)F)cc1 + fluorine atom, [F] | 5.140
O-Si: C#CCC[O] + FC(F)(F)c1ccc([SiH2])cc1 | 4.935
C-H: C#CCCO[SiH2]c1c[c]c(C(F)(F)F)cc1 + hydrogen atom, [H] | 4.934
C-H: C#CCCO[SiH2]c1[c]cc(C(F)(F)F)cc1 + hydrogen atom, [H] | 4.866
C-C: C#CCCO[SiH2]c1cc[c]cc1 + F[C](F)F | 4.772
C-Si: C#CCCO[SiH2] + FC(F)(F)c1cc[c]cc1 | 4.429
C-O: C#CC[CH2] + [O][SiH2]c1ccc(C(F)(F)F)cc1 | 4.252
C-H: C#CC[CH]O[SiH2]c1ccc(C(F)(F)F)cc1 + hydrogen atom, [H] | 4.191
Si-H: C#CCCO[SiH]c1ccc(C(F)(F)F)cc1 + hydrogen atom, [H] | 4.022
C-H: C#C[CH]CO[SiH2]c1ccc(C(F)(F)F)cc1 + hydrogen atom, [H] | 3.938
C-C: C#C[CH2] + [CH2]O[SiH2]c1ccc(C(F)(F)F)cc1 | 3.347

**C#CC[SiH2]OCC=O**

C-H: [C]#CC[SiH2]OCC=O + hydrogen atom, [H] | 5.681
C-C: [C]#C + [CH2][SiH2]OCC=O | 5.392
O-Si: C#CC[SiH2] + [O]CC=O | 5.089
Si-H: C#CC[SiH]OCC=O + hydrogen atom, [H] | 4.086
C-H: C#CC[SiH2]OC[C]=O + hydrogen atom, [H] | 3.896
C-O: C#CC[SiH2][O] + [CH2]C=O | 3.846
C-H: C#C[CH][SiH2]OCC=O + hydrogen atom, [H] | 3.836
C-H: C#CC[SiH2]O[CH]C=O + hydrogen atom, [H] | 3.503
C-Si: C#C[CH2] + O=CCO[SiH2] | 3.487
C-C: C#CC[SiH2]O[CH2] + formyl radical, [CH]=O | 3.483

**C#C[SiH2]OC**

C-H: [C]#C[SiH2]OC + hydrogen atom, [H] | 5.694
C-Si: [C]#C + CO[SiH2] | 5.661
O-Si: C#C[SiH2] + methoxy radical, C[O] | 4.927
C-H: C#C[SiH2]O[CH2] + hydrogen atom, [H] | 4.216
C-O: C#C[SiH2][O] + methyl radical, [CH3] | 4.115
Si-H: C#C[SiH]OC + hydrogen atom, [H] | 4.029

**C1CC(CO[SiH2]C2CC2)C1**

O-Si: [O]CC1CCC1 + [SiH2]C1CC1 | 5.000
C-H: [CH]1CC1[SiH2]OCC1CCC1 + hydrogen atom, [H] | 4.667
C-H: C1CC(CO[SiH2][C]2CC2)C1 + hydrogen atom, [H] | 4.472
C-H: [CH]1CCC1CO[SiH2]C1CC1 + hydrogen atom, [H] | 4.355
C-H: [CH]1CC(CO[SiH2]C2CC2)C1 + hydrogen atom, [H] | 4.340
C-H: C1C[C](CO[SiH2]C2CC2)C1 + hydrogen atom, [H] | 4.327
C-Si: [SiH2]OCC1CCC1 + [CH]1CC1 | 4.302
C-O: [CH2]C1CCC1 + [O][SiH2]C1CC1 | 4.153
C-H: [CH](O[SiH2]C1CC1)C1CCC1 + hydrogen atom, [H] | 4.089
Si-H: C1CC(CO[SiH]C2CC2)C1 + hydrogen atom, [H] | 4.044
C-C: [CH]1CCC1 + [CH2]O[SiH2]C1CC1 | 3.841

**C=C(C)[SiH2]OCC#CC**

C-C: [C]#CCO[SiH2]C(=C)C + methyl radical, [CH3] | 5.477
C-C: [CH2]O[SiH2]C(=C)C + [C]#CC | 5.187
O-Si: C=C(C)[SiH2] + CC#CC[O] | 4.964
C-H: [CH]=C(C)[SiH2]OCC#CC + hydrogen atom, [H] | 4.687
C-Si: C=[C]C + CC#CCO[SiH2] | 4.217
Si-H: C=C(C)[SiH]OCC#CC + hydrogen atom, [H] | 4.046
C-C: C=[C][SiH2]OCC#CC + methyl radical, [CH3] | 4.016
C-H: [CH2]C#CCO[SiH2]C(=C)C + hydrogen atom, [H] | 3.957
C-H: [CH2]C(=C)[SiH2]OCC#CC + hydrogen atom, [H] | 3.840
C-H: C=C(C)[SiH2]O[CH]C#CC + hydrogen atom, [H] | 3.718
C-O: C=C(C)[SiH2][O] + [CH2]C#CC | 3.568

**C=C(C)[SiH2]OCC(F)(F)F**

C-F: C=C(C)[SiH2]OC[C](F)F + fluorine atom, [F] | 5.532
O-Si: C=C(C)[SiH2] + [O]CC(F)(F)F | 4.995
C-H: [CH]=C(C)[SiH2]OCC(F)(F)F + hydrogen atom, [H] | 4.691
C-Si: C=[C]C + FC(F)(F)CO[SiH2] | 4.224
C-H: C=C(C)[SiH2]O[CH]C(F)(F)F + hydrogen atom, [H] | 4.198
C-O: C=C(C)[SiH2][O] + [CH2]C(F)(F)F | 4.162
C-C: [CH2]O[SiH2]C(=C)C + F[C](F)F | 4.151
Si-H: C=C(C)[SiH]OCC(F)(F)F + hydrogen atom, [H] | 4.049
C-C: C=[C][SiH2]OCC(F)(F)F + methyl radical, [CH3] | 4.024
C-H: [CH2]C(=C)[SiH2]OCC(F)(F)F + hydrogen atom, [H] | 3.840